Conformers (calculated, isolated molecules, atoms numbered as in the SMILES, hydrogens last, ±0.004 eV):

C#Cc1ccc(C2CC2)s1

conformer: shape; relative energy (eV)
1: C5-C6-C7-C8 -100°; 0.000
2: C5-C6-C7-C8 -35°; 0.011

COc1ccccc1C(=O)O

conformer: shape | relative energy (eV)
1: C1-O2-C3-C4 1°; C7-C8-C9-O10 0°; C8-C9-O11-H19 0° | 0.000
2: C1-O2-C3-C4 -2°; C7-C8-C9-O10 -17°; C8-C9-O11-H19 -179° | 0.093
3: C1-O2-C3-C4 0°; C7-C8-C9-O10 180°; C8-C9-O11-H19 180° | 0.105
4: C1-O2-C3-C4 -87°; C7-C8-C9-O10 150°; C8-C9-O11-H19 178° | 0.162

N#C[C@H]([SiH3])CC(F)F

1: C2-C3-C5-C6 -63°; C3-C5-C6-F7 -179° | 0.000
2: C2-C3-C5-C6 62°; C3-C5-C6-F7 65° | 0.043
3: C2-C3-C5-C6 -175°; C3-C5-C6-F7 -64° | 0.053
4: C2-C3-C5-C6 -78°; C3-C5-C6-F7 -60° | 0.074
5: C2-C3-C5-C6 -173°; C3-C5-C6-F7 177° | 0.090

O[C@H]([C@H]1CCC[C@H]2CCN[C@@H]21)[C@H]1[C@@H]2CC[C@H]2CCCC[C@H]1O

1: H23-O1-C2-C3 -68°; O1-C2-C3-C4 -82°; O1-C2-C12-C13 -91°; C20-C21-O22-H55 -174°; C2 on C3 equatorial; C8 on C7 equatorial; N10 on C11 equatorial; hydrogen bond O1-H···N10 2.28 Å; hydrogen bond O22-H···O1 1.91 Å | 0.000
2: H23-O1-C2-C3 87°; O1-C2-C3-C4 53°; O1-C2-C12-C13 -60°; C20-C21-O22-H55 -59°; C2 on C3 equatorial; C8 on C7 equatorial; N10 on C11 equatorial; hydrogen bond O1-H···O22 1.92 Å | 0.060
3: H23-O1-C2-C3 82°; O1-C2-C3-C4 -37°; O1-C2-C12-C13 -57°; C20-C21-O22-H55 -52°; C2 on C3 equatorial; C8 on C7 equatorial; N10 on C11 equatorial; hydrogen bond O1-H···O22 1.98 Å | 0.071
4: H23-O1-C2-C3 173°; O1-C2-C3-C4 -60°; O1-C2-C12-C13 -129°; C20-C21-O22-H55 -51°; C2 on C3 equatorial; C8 on C7 equatorial; N10 on C11 equatorial; hydrogen bond O1-H···O22 1.94 Å | 0.089
5: H23-O1-C2-C3 61°; O1-C2-C3-C4 160°; O1-C2-C12-C13 177°; C20-C21-O22-H55 80°; C2 on C3 equatorial; C8 on C7 equatorial; N10 on C11 equatorial; hydrogen bond O1-H···N10 2.05 Å; hydrogen bond O22-H···O1 1.89 Å | 0.179